Computed electron affinities of radicals (isolated molecules, 298.15 K, machine-learned potential, ±2 kJ/mol)

| radical | anion | electron affinity (kJ/mol) |
| --- | --- | --- |
| CON1CCN([S])CC1 | CON1CCN([S-])CC1 | 143 |
| [CH2]S(=O)(=O)N1CCN(C(F)(F)F)CC1 | [CH2-]S(=O)(=O)N1CCN(C(F)(F)F)CC1 | 243 |
| [CH2]S(=O)(=O)N1CCN(F)CC1 | [CH2-]S(=O)(=O)N1CCN(F)CC1 | 238 |
| [CH2]S(=O)(=O)N1CCN(N)CC1 | [CH2-]S(=O)(=O)N1CCN(N)CC1 | 222 |
| CS(=O)(=O)N1CCN([NH])CC1 | CS(=O)(=O)N1CCN([NH-])CC1 | 60 |
| [CH2]S(=O)(=O)N1CCN(O)CC1 | [CH2-]S(=O)(=O)N1CCN(O)CC1 | 223 |
| CS(=O)(=O)N1CCN([O])CC1 | CS(=O)(=O)N1CCN([O-])CC1 | 110 |
| [CH2]S(=O)(=O)N1CCN(S(C)(=O)=O)CC1 | [CH2-]S(=O)(=O)N1CCN(S(C)(=O)=O)CC1 | 248 |